**Heats of reaction (computed, gas phase, 298.15 K, ±2 kJ/mol)**

{"reaction": "CCCSCC(C)(C)C + chlorine (ClCl) ⇌ CC(C)(C)CSCCCCl + hydrogen chloride (Cl)", "heat_of_reaction_kj_per_mol": -122.6}
{"reaction": "CCCSCC(C)(C)C + hydrogen peroxide (OO) ⇌ CCCS(=O)CC(C)(C)C + water (O)", "heat_of_reaction_kj_per_mol": -218.6}
{"reaction": "CCCSCC(C)C + methane (C) ⇌ propane (CCC) + CSCC(C)C", "heat_of_reaction_kj_per_mol": 14.0}
{"reaction": "CCCSCC(C)C + methane (C) ⇌ ethane (CC) + CCSCC(C)C", "heat_of_reaction_kj_per_mol": 11.8}
{"reaction": "CCCSCC(F)(F)F + hydrogen peroxide (OO) ⇌ CCCS(=O)CC(F)(F)F + water (O)", "heat_of_reaction_kj_per_mol": -205.5}
{"reaction": "CCCSCC(F)(F)F + chlorine (ClCl) ⇌ FC(F)(F)CSCCCCl + hydrogen chloride (Cl)", "heat_of_reaction_kj_per_mol": -120.4}
{"reaction": "CCCSCC1CC1 + chlorine (ClCl) ⇌ CCCSCC1CC1Cl + hydrogen chloride (Cl)", "heat_of_reaction_kj_per_mol": -120.1}
{"reaction": "CCCSCC1CC1 + hydrogen ([H][H]) ⇌ CCCSCC(C)C", "heat_of_reaction_kj_per_mol": -156.8}
{"reaction": "CCCSCC1CO1 + chlorine (ClCl) ⇌ CCCSCC1OC1Cl + hydrogen chloride (Cl)", "heat_of_reaction_kj_per_mol": -128.0}
{"reaction": "CCCSCC1CO1 + chlorine (ClCl) ⇌ CCCSCC1(Cl)CO1 + hydrogen chloride (Cl)", "heat_of_reaction_kj_per_mol": -131.2}
{"reaction": "CCCSCCN + chlorine (ClCl) ⇌ NCCSCCCCl + hydrogen chloride (Cl)", "heat_of_reaction_kj_per_mol": -121.2}
{"reaction": "CCCSCCN + chlorine (ClCl) ⇌ CCCSC(Cl)CN + hydrogen chloride (Cl)", "heat_of_reaction_kj_per_mol": -126.4}
{"reaction": "CCCSCCO + methane (C) ⇌ ethane (CC) + CCSCCO", "heat_of_reaction_kj_per_mol": 11.4}
{"reaction": "CCCSCCO + chlorine (ClCl) ⇌ CCCSCC(O)Cl + hydrogen chloride (Cl)", "heat_of_reaction_kj_per_mol": -142.3}
{"reaction": "CCCSCN(C)C + methane (C) ⇌ propane (CCC) + CSCN(C)C", "heat_of_reaction_kj_per_mol": 14.3}
{"reaction": "CCCSCN(C)C + chlorine (ClCl) ⇌ CCCSC(Cl)N(C)C + hydrogen chloride (Cl)", "heat_of_reaction_kj_per_mol": -138.0}
{"reaction": "CCCSCO + chlorine (ClCl) ⇌ CCCSC(O)Cl + hydrogen chloride (Cl)", "heat_of_reaction_kj_per_mol": -128.3}
{"reaction": "CCCSCO + methane (C) ⇌ propane (CCC) + CSCO", "heat_of_reaction_kj_per_mol": 14.2}
{"reaction": "CCCSCS(C)(=O)=O + chlorine (ClCl) ⇌ CC(Cl)CSCS(C)(=O)=O + hydrogen chloride (Cl)", "heat_of_reaction_kj_per_mol": -128.4}
{"reaction": "CCCSCS(C)(=O)=O + chlorine (ClCl) ⇌ CCC(Cl)SCS(C)(=O)=O + hydrogen chloride (Cl)", "heat_of_reaction_kj_per_mol": -126.1}
{"reaction": "CCSCBr + chlorine (ClCl) ⇌ CC(Cl)SCBr + hydrogen chloride (Cl)", "heat_of_reaction_kj_per_mol": -125.2}
{"reaction": "CCSCBr + hydrogen peroxide (OO) ⇌ CCS(=O)CBr + water (O)", "heat_of_reaction_kj_per_mol": -210.5}
{"reaction": "CCSCC + methane (C) ⇌ ethane (CC) + CCSC", "heat_of_reaction_kj_per_mol": 13.1}
{"reaction": "CCSCC + hydrogen peroxide (OO) ⇌ CCS(=O)CC + water (O)", "heat_of_reaction_kj_per_mol": -223.2}